## Isomers (calculated, isolated molecules, 298.15 K)

### C8H13NO2S (±0.9 kJ/mol)

isomer	relative enthalpy (kJ/mol)
CO[C@]1([C@@H](O)C#N)CCCSC1	0
CO[C@]1([C@H](O)C#N)CCCSC1	1

### C5H10N2O4 (±2 kJ/mol)

isomer	relative enthalpy (kJ/mol)
CO[C@H](N)C(=O)OCC(N)=O	134
CC(=O)OC[C@H](CN)[N+](=O)[O-]	381
NC[C@H](N)C(=O)OCC(=O)O	102
NCCNC(=O)OCC(=O)O	65
NC[C@H](CC(=O)O)C[N+](=O)[O-]	350
NC(=O)C[C@](N)(O)CC(=O)O	0
NCCC(=O)C[C@H](O)[N+](=O)[O-]	415
CC(=O)OCNC(=O)OCN	56

### C8H14ClNS (±0.9 kJ/mol)

isomer	relative enthalpy (kJ/mol)
C[C@H]1CN[C@H]2[C@@H](CS[C@@H]2Cl)C1	0
C[C@H]1CN[C@H]2[C@H](CS[C@H]2Cl)C1	16
C[C@H]1CN[C@H]2[C@H](CS[C@@H]2Cl)C1	1
C[C@H]1CN[C@@H]2[C@H](CS[C@H]2Cl)C1	17

### C8H15NO (±0.8 kJ/mol)

isomer	relative enthalpy (kJ/mol)
C=C[C@H](CN)OC/C=C\C	6
C=C[C@H](CN)OC/C=C/C	0